Relaxed molecules: calculated positions (bohr); atoms in no particular order

24
C9H12O2S
C -6.167 -0.943 5.172
C 0.225 0.988 -1.276
C 3.423 2.014 -4.479
C -2.932 -0.082 1.941
O 6.342 -1.722 -5.932
H -3.492 -3.705 3.530
C 8.320 2.808 -5.242
S 5.804 0.947 -6.573
H 8.568 2.248 -3.281
O -6.940 1.221 5.202
H -5.808 -3.731 8.071
H 2.923 -1.597 -3.026
C 2.268 0.346 -2.967
H 10.007 2.395 -6.339
H -7.986 -4.514 5.694
H 2.901 3.991 -4.615
H -0.428 2.931 -1.244
H -0.243 -2.665 0.225
H -3.591 1.859 1.975
C -7.276 -2.960 6.845
H -8.793 -2.176 7.981
H 7.847 4.805 -5.394
C -0.892 -0.720 0.253
C -4.079 -1.744 3.483

SMILES: CC(=O)/C=C/C=C/C=C/[S@@](C)=O

---

19
C5H11NOS
C -1.723 0.189 0.825
H -2.040 0.483 -2.935
C 3.499 -3.498 0.364
C -0.982 -2.212 -0.397
O 0.891 3.314 -2.030
H 2.882 -5.217 1.316
H 5.319 -3.880 -0.515
H -2.618 4.805 3.497
N -2.905 -0.556 -1.551
H -1.808 -3.892 0.434
H 3.781 -2.047 1.799
H 1.355 -4.079 -3.051
H -2.912 0.197 2.492
H 2.205 -0.918 -2.521
H -1.201 6.998 1.366
S 0.356 2.889 0.697
C -2.043 5.134 1.549
H -3.628 4.925 0.257
C 1.566 -2.638 -1.591

SMILES: CC[C@@H]1N[C@@H]1[S@](C)=O